Distorted molecules: computed positions (Å) and forces (eV/Å, ±0.009); atoms in the order of the SMILES, hydrogens last

# C[Si](C)(C)[C@H]1O[C@H]1C1CCC1

Energy above the relaxed shape: 8.19 eV

{"atoms": ["C", "Si", "C", "C", "C", "O", "C", "C", "C", "C", "C", "H", "H", "H", "H", "H", "H", "H", "H", "H", "H", "H", "H", "H", "H", "H", "H", "H", "H"],
 "positions": [[3.17, -1.43, 0.02], [1.7, -0.57, -0.52], [1.84, 1.27, -0.27], [1.28, -1.02, -2.04], [0.4, -1.46, 0.72], [0.16, -0.96, 1.95], [-0.87, -0.86, 1.09], [-1.39, 0.51, 0.98], [-2.24, 0.7, -0.56], [-3.03, 1.57, 0.29], [-2.44, 0.89, 1.51], [3.98, -0.89, -0.56], [3.68, -1.2, 1.0], [3.45, -2.52, -0.09], [2.03, 1.5, 0.77], [2.56, 1.79, -0.6], [1.01, 1.68, -0.59], [0.49, -0.78, -2.72], [1.22, -2.05, -2.41], [1.97, -0.7, -3.0], [0.35, -2.6, 0.48], [-1.62, -1.71, 1.21], [-0.62, 1.2, 0.71], [-2.64, -0.16, -0.6], [-1.73, 1.3, -1.23], [-4.3, 1.62, 0.19], [-2.77, 2.77, 0.18], [-3.24, 0.21, 1.88], [-2.33, 1.62, 2.49]],
 "forces": [[4.74, -0.24, 0.64], [-0.46, 0.54, 6.93], [-0.94, -5.14, 4.15], [0.2, -1.89, -10.5], [1.82, -0.29, -5.39], [2.29, -0.81, 4.85], [-3.38, -1.13, -0.18], [11.13, -5.79, -10.96], [3.22, 3.75, 3.32], [-4.82, 5.19, 1.17], [-13.74, 7.57, 10.29], [-0.37, -0.64, -0.3], [-1.43, -0.01, -0.25], [-0.96, 0.88, -0.35], [-0.81, -0.3, 0.77], [5.61, 3.12, -3.6], [-4.25, 2.18, -1.24], [-1.84, 1.28, 0.85], [0.5, -0.68, 1.3], [-0.24, -0.27, 2.64], [0.16, 1.74, 1.01], [0.15, 1.37, 0.11], [0.87, 0.73, 0.87], [-2.5, -5.87, -1.91], [1.26, -0.06, -2.54], [3.34, -0.34, 0.17], [-0.31, -3.05, 0.38], [1.02, -0.37, -0.42], [-0.26, -1.47, -1.82]]}

# CC(=O)O/C=C/C=N/F

Energy above the relaxed shape: 0.30 eV

{"atoms": ["C", "C", "O", "O", "C", "C", "C", "N", "F", "H", "H", "H", "H", "H", "H"],
 "positions": [[-0.31, -2.49, 1.98], [0.45, -1.4, 1.35], [1.57, -1.12, 1.58], [-0.36, -0.69, 0.42], [0.18, 0.35, -0.18], [-0.46, 1.05, -1.12], [0.11, 2.14, -1.8], [-0.57, 2.8, -2.62], [0.21, 3.84, -3.16], [-0.73, -3.14, 1.19], [0.26, -3.03, 2.66], [-1.18, -2.09, 2.52], [1.23, 0.52, 0.07], [-1.53, 0.79, -1.26], [1.16, 2.44, -1.64]],
 "forces": [[-2.47, 0.34, -1.05], [-0.93, 0.65, -0.54], [1.04, 0.48, -0.07], [-0.77, -2.29, 1.75], [2.44, 1.52, -1.04], [-2.04, -1.41, 0.99], [2.04, 0.67, 0.2], [-1.17, 0.65, -0.95], [0.12, -0.07, 0.06], [0.22, 0.13, 0.33], [1.21, -0.86, 0.9], [0.36, 0.01, -0.34], [-0.42, 0.09, -0.07], [0.76, 0.35, -0.29], [-0.42, -0.27, 0.11]]}

# CC(=O)O/C=C/C=C/C=C\CC(=O)O

Energy above the relaxed shape: 4.89 eV

{"atoms": ["C", "C", "O", "O", "C", "C", "C", "C", "C", "C", "C", "C", "O", "O", "H", "H", "H", "H", "H", "H", "H", "H", "H", "H", "H", "H"],
 "positions": [[-5.66, 1.85, 1.66], [-4.65, 1.49, 0.54], [-5.04, 1.8, -0.52], [-3.41, 1.18, 0.99], [-2.67, 1.0, 0.0], [-1.36, 0.52, 0.25], [-0.32, 0.33, -0.78], [0.91, 0.01, -0.61], [1.92, -0.2, -1.55], [3.17, -0.65, -1.45], [3.73, -1.24, -0.07], [4.89, -2.01, -0.17], [5.35, -2.42, -1.14], [5.38, -2.74, 1.08], [-6.71, 1.94, 1.33], [-5.59, 0.78, 2.27], [-5.22, 2.55, 2.54], [-2.88, 1.3, -1.12], [-1.02, 0.26, 1.15], [-0.5, 0.67, -1.81], [1.02, -0.48, 0.51], [1.67, 0.14, -2.52], [3.89, -0.67, -2.24], [3.14, -1.81, 0.41], [4.12, -0.42, 0.52], [6.03, -3.32, 0.78]],
 "forces": [[2.18, -3.56, 4.18], [-3.91, 3.68, 4.14], [1.0, -0.84, -3.29], [-4.76, 0.63, 2.73], [9.81, -2.05, -6.3], [-2.81, 1.34, -4.77], [-3.92, 2.58, -2.31], [2.02, -3.88, 6.17], [0.74, 0.6, -1.2], [1.41, -1.73, 2.98], [2.34, 6.86, -3.95], [1.92, -4.62, 3.32], [2.45, -0.77, -4.23], [-2.98, 3.7, -0.55], [1.08, 0.48, 0.07], [-0.66, 2.38, -1.02], [-1.2, -1.22, -2.55], [-0.31, -0.54, 2.71], [0.73, -0.87, 3.92], [-0.66, -0.07, 0.38], [0.6, 1.43, -2.55], [-0.35, 0.43, -1.12], [-0.14, -0.01, -0.41], [-5.11, -3.57, 3.83], [-0.82, 0.71, 0.81], [1.35, -1.08, -1.01]]}

# CO/C(CCO)=N\CCCO

Energy above the relaxed shape: 10.03 eV

{"atoms": ["C", "O", "C", "C", "C", "O", "N", "C", "C", "C", "O", "H", "H", "H", "H", "H", "H", "H", "H", "H", "H", "H", "H", "H", "H", "H"],
 "positions": [[2.07, -1.4, 2.07], [0.86, -0.77, 1.87], [0.87, 0.14, 0.62], [2.16, 0.34, -0.26], [1.71, 0.66, -1.61], [0.96, -0.44, -2.32], [-0.36, 0.99, 0.34], [-1.32, 0.61, 0.99], [-2.43, -0.53, 0.25], [-2.71, 0.23, -1.21], [-1.71, 0.6, -1.84], [2.89, -0.58, 2.18], [1.87, -1.86, 3.2], [2.34, -1.92, 1.48], [2.6, -0.72, -0.16], [2.73, 1.16, 0.29], [2.72, 0.92, -2.11], [1.17, 1.4, -1.85], [0.06, -0.34, -2.07], [-1.13, 0.2, 2.06], [-1.89, 1.52, 1.04], [-3.35, -0.67, 1.02], [-1.64, -1.38, 0.16], [-3.35, -0.73, -1.66], [-3.4, 0.8, -0.76], [-1.17, 1.03, -1.18]],
 "forces": [[-3.97, 12.77, 17.29], [-1.7, 3.09, -4.58], [-3.8, 2.15, 0.84], [-1.92, -1.86, 4.18], [5.0, -5.8, -2.53], [3.37, 0.68, 0.88], [16.04, -2.55, -5.09], [-11.13, -3.85, 8.15], [2.78, 1.24, 0.78], [-6.63, -10.25, 4.57], [4.84, 2.1, -4.11], [-1.05, -1.41, 0.23], [1.05, 0.65, -3.06], [5.64, -12.55, -13.37], [0.08, 2.15, -0.71], [-0.18, -1.15, -1.09], [-1.62, -1.05, -0.19], [-4.11, 6.26, -0.35], [-1.34, 0.3, 0.28], [-0.34, 0.56, -1.52], [-1.69, 0.49, 0.86], [2.25, 0.14, -2.21], [-1.84, 0.67, 0.19], [1.47, 2.71, 0.1], [-2.65, 3.63, 0.23], [1.45, 0.9, 0.26]]}

# C#CCC1=C[C@H]1c1ccncc1

Energy above the relaxed shape: 2.91 eV

{"atoms": ["C", "C", "C", "C", "C", "C", "C", "C", "C", "N", "C", "C", "H", "H", "H", "H", "H", "H", "H", "H", "H"],
 "positions": [[1.76, 3.05, -2.97], [0.88, 2.34, -2.54], [-0.16, 1.47, -2.01], [0.38, 0.19, -1.49], [1.35, -0.61, -1.24], [0.0, -1.06, -0.75], [-0.35, -1.0, 0.7], [-1.14, -1.66, 1.43], [-1.59, -1.8, 2.59], [-1.04, -0.92, 3.43], [-0.15, -0.08, 2.91], [0.23, -0.08, 1.57], [2.52, 3.68, -3.36], [-0.7, 1.98, -1.2], [-0.9, 1.26, -2.78], [2.4, -0.86, -1.27], [-0.52, -1.85, -1.29], [-1.77, -2.62, 0.62], [-2.32, -2.48, 3.03], [0.3, 0.63, 3.59], [0.97, 0.63, 1.21]],
 "forces": [[0.05, 0.04, -0.03], [-0.05, -0.06, 0.04], [0.0, 0.03, -0.04], [-0.03, -0.02, 0.11], [-0.05, 0.0, 0.1], [-0.31, -0.36, -0.07], [5.13, 5.25, -1.59], [-6.95, -10.59, -8.88], [-0.72, 1.35, 6.87], [0.09, 0.7, 1.87], [0.04, 0.13, 0.33], [1.17, 1.21, -0.29], [-0.01, 0.0, 0.0], [0.0, -0.01, 0.01], [-0.01, -0.01, 0.01], [0.0, -0.01, 0.0], [-0.05, -0.04, 0.08], [1.52, 2.33, 1.94], [0.1, -0.06, -0.54], [-0.01, -0.02, -0.04], [0.09, 0.14, 0.13]]}

# O=C(O)CC(=O)Cc1ccc(F)cc1

Energy above the relaxed shape: 0.48 eV

{"atoms": ["O", "C", "O", "C", "C", "O", "C", "C", "C", "C", "C", "F", "C", "C", "H", "H", "H", "H", "H", "H", "H", "H", "H"],
 "positions": [[0.3, -2.85, -0.09], [0.52, -2.46, 1.04], [1.37, -3.07, 1.91], [-0.14, -1.28, 1.65], [-1.52, -0.94, 1.17], [-2.52, -0.96, 1.85], [-1.62, -0.45, -0.32], [-0.6, 0.55, -0.73], [-0.8, 1.88, -0.28], [0.08, 2.86, -0.57], [1.27, 2.51, -1.27], [2.18, 3.49, -1.51], [1.48, 1.25, -1.68], [0.55, 0.25, -1.44], [1.75, -3.81, 1.41], [-0.24, -1.39, 2.76], [0.51, -0.39, 1.5], [-2.61, -0.19, -0.53], [-1.41, -1.37, -0.96], [-1.72, 2.14, 0.3], [-0.02, 3.89, -0.25], [2.42, 1.0, -2.28], [0.71, -0.76, -1.78]],
 "forces": [[0.55, 0.1, 1.08], [-0.08, -0.85, -0.78], [-0.3, -0.01, -0.96], [-0.14, 1.21, 2.18], [-0.13, 0.8, -2.51], [0.15, -0.24, 0.6], [1.8, -2.76, -0.21], [-0.58, 1.19, 0.95], [-1.75, -1.16, 0.46], [2.2, 1.42, -0.61], [-0.84, 1.61, 0.89], [-0.48, -0.56, 0.04], [2.32, -1.44, -1.86], [-0.46, -0.14, 0.26], [-0.09, 0.26, 0.24], [0.37, -0.16, -0.82], [-0.34, -0.64, -0.05], [-1.37, 0.71, -0.08], [-0.35, 0.78, 0.91], [0.92, -0.41, -0.61], [-0.14, -0.25, -0.03], [-1.36, 0.49, 0.96], [0.1, 0.03, -0.04]]}